# Electron affinities of radicals (calculated, isolated molecules, 298.15 K, ±2 kJ/mol)

radical                        anion                           electron affinity (kJ/mol)
[NH]c1cccc2ccc(Br)cc12         [NH-]c1cccc2ccc(Br)cc12         195.3
[NH]c1cccc2ccc(C(=O)O)cc12     [NH-]c1cccc2ccc(C(=O)O)cc12     209.7
Nc1cccc2ccc(C([O])=O)cc12      Nc1cccc2ccc(C(=O)[O-])cc12      355.8
[NH]c1cccc2ccc(C(F)(F)F)cc12   [NH-]c1cccc2ccc(C(F)(F)F)cc12   210.2
[NH]c1cccc2ccc(C3CC3)cc12      [NH-]c1cccc2ccc(C3CC3)cc12      172.6
[NH]c1cccc2ccc(CO)cc12         [NH-]c1cccc2ccc(CO)cc12         187.1
Nc1cccc2ccc(C[O])cc12          Nc1cccc2ccc(C[O-])cc12          222.7
[NH]c1cccc2ccc(Cc3ccccc3)cc12  [NH-]c1cccc2ccc(Cc3ccccc3)cc12  177.6
[NH]c1cccc2ccc(F)cc12          [NH-]c1cccc2ccc(F)cc12          183.3
[NH]c1cccc2ccc(O)cc12          [NH-]c1cccc2ccc(O)cc12          169.7
Nc1cccc2ccc([O])cc12           Nc1cccc2ccc([O-])cc12           222.0